## Calculated enthalpies of isomers (isolated molecules, 298.15 K, ±0.2 kcal/mol)

### C6H7BrS

isomer            relative enthalpy (kcal/mol)
S/C=C/C=C/C=C\Br  0.0
S/C=C/C=C/C=C/Br  0.6
S/C=C/C=C\C=C/Br  1.6
S/C=C/C=C\C=C\Br  2.0

### C11H12N2O3

isomer                               relative enthalpy (kcal/mol)
CC(=O)CC/N=C/c1ccc([N+](=O)[O-])cc1  0.0
CC(=O)CC/N=C\c1ccc([N+](=O)[O-])cc1  5.8

### C10H14O

isomer                relative enthalpy (kcal/mol)
CC#CCC(=O)/C=C/C(C)C  0.0
CC#CCC(=O)/C=C\C(C)C  2.0

### C9H14F2

isomer                       relative enthalpy (kcal/mol)
C=C[C@@H](CF)C[C@@H](C=C)CF  0.0
C=C[C@H](CF)C[C@@H](C=C)CF   0.9

### C10H11NOS

isomer                            relative enthalpy (kcal/mol)
C[S@@](=O)[C@H]1C=C1c1ccc(N)cc1   0.0
C[S@@](=O)[C@@H]1C=C1c1ccc(N)cc1  1.0

### C10H12O

isomer                       relative enthalpy (kcal/mol)
C#CCC1=CCC[C@@H]1[C@H]1CO1   0.0
C#CCC1=CCC[C@@H]1[C@@H]1CO1  0.4

### C19H34N2S2Si

isomer                                               relative enthalpy (kcal/mol)
Cc1ccnnc1[Si@@](C)(CS[C@@H]1CCCC[C@@H](S)CC1)CC(C)C  0.0
Cc1ccnnc1[Si@@](C)(CS[C@@H]1CCCC[C@H](S)CC1)CC(C)C   0.6
Cc1ccnnc1[Si@@](C)(CS[C@H]1CCCC[C@H](S)CC1)CC(C)C    1.3
Cc1ccnnc1[Si@@](C)(CS[C@H]1CCCC[C@@H](S)CC1)CC(C)C   2.5

### C12H17N5O6

isomer                                              relative enthalpy (kcal/mol)
COC(=O)/C(=N/O)NC(=O)[C@@H](COc1ncncn1)C[C@H](C)O   0.0
COC(=O)/C(=N/O)NC(=O)[C@@H](COc1ncncn1)C[C@@H](C)O  3.4
COC(=O)/C(=N\O)NC(=O)[C@@H](COc1ncncn1)C[C@H](C)O   5.3
COC(=O)/C(=N\O)NC(=O)[C@@H](COc1ncncn1)C[C@@H](C)O  6.5